## Deprotonation enthalpies (computed, isolated molecules, 298.15 K, from a machine-learned potential, ±0.5 kcal/mol)

### N#Cc1cccc(C(=O)O)c1

ion formed: atom; deprotonation enthalpy (kcal/mol)
N#Cc1cccc(C(=O)[O-])c1: O; 330.3

### N#Cc1cccc(N)c1

N#Cc1cccc([NH-])c1: N; 354.0

### N#Cc1cccc(O)c1

N#Cc1cccc([O-])c1: O; 335.5

### NC(=O)c1cccc(-c2ccccc2)c1

[NH-]C(=O)c1cccc(-c2ccccc2)c1: N; 352.0

### Nc1cccc(-c2ccccc2)c1

[NH-]c1cccc(-c2ccccc2)c1: N; 363.6